Vibrations, calculated (isolated molecules, harmonic):

**O=S(=O)(Nc1cccc2c1CCC2)c1ccc2cncnc2c1, C17H15N3O2S**

Harmonic vibrations (cm^-1): 25, 27, 46, 71, 99, 131, 147, 155, 180, 187, 233, 253, 270, 282, 298, 345, 355, 396, 437, 462, 479, 503, 507, 523, 540, 543, 547, 576, 578, 606, 634, 639, 674, 688, 717, 752, 792, 795, 804, 831, 832, 866, 877, 897, 907, 924, 927, 931, 950, 962, 992, 994, 1008, 1010, 1022, 1062, 1079, 1084, 1104, 1154, 1158, 1178, 1189, 1202, 1204, 1214, 1247, 1265, 1271, 1278, 1287, 1304, 1325, 1339, 1343, 1354, 1375, 1387, 1411, 1431, 1439, 1471, 1485, 1486, 1504, 1507, 1512, 1516, 1600, 1624, 1636, 1657, 1660, 3016, 3030, 3048, 3081, 3100, 3115, 3152, 3183, 3185, 3194, 3200, 3211, 3214, 3220, 3560
Zero-point energy: 778.0 kJ/mol
Entropy at 298.15 K (vibrations below 60 cm^-1 counted as 60): 568.0 J/(mol K)
Rotational constants (GHz): 0.331, 0.255, 0.182

**O=S(=O)(c1cccc(/C=N\O)c1)[C@@H]1COC[C@@H]2CCCCC[C@H]2C1, C18H25NO4S**

Harmonic vibrations (cm^-1): 10, 22, 31, 48, 54, 95, 102, 118, 146, 161, 181, 197, 211, 217, 237, 278, 290, 299, 309, 319, 339, 351, 366, 382, 399, 422, 430, 447, 462, 485, 489, 502, 512, 522, 558, 597, 618, 652, 698, 706, 763, 769, 798, 812, 814, 830, 861, 881, 904, 906, 908, 913, 940, 955, 958, 961, 964, 987, 1008, 1011, 1013, 1032, 1054, 1060, 1085, 1106, 1111, 1113, 1120, 1122, 1147, 1169, 1175, 1186, 1189, 1206, 1222, 1225, 1234, 1239, 1252, 1283, 1294, 1305, 1311, 1318, 1330, 1333, 1341, 1347, 1357, 1359, 1373, 1376, 1386, 1390, 1394, 1396, 1397, 1403, 1409, 1422, 1428, 1462, 1486, 1489, 1492, 1496, 1501, 1504, 1509, 1511, 1519, 1620, 1642, 1691, 2999, 3004, 3008, 3009, 3011, 3013, 3022, 3028, 3031, 3046, 3050, 3054, 3064, 3066, 3072, 3077, 3083, 3089, 3127, 3169, 3179, 3200, 3214, 3253, 3838
Zero-point energy: 1093.6 kJ/mol
Entropy at 298.15 K (vibrations below 60 cm^-1 counted as 60): 639.7 J/(mol K)
Rotational constants (GHz): 0.279, 0.171, 0.134

**C[C@@](CS(=O)(=O)c1cncs1)([C@@H](Cl)Br)n1ccnc1, C10H11BrClN3O2S2**

Harmonic vibrations (cm^-1): 25, 51, 62, 73, 82, 88, 123, 135, 147, 171, 201, 228, 234, 268, 286, 296, 318, 331, 348, 379, 384, 450, 494, 497, 540, 595, 612, 622, 637, 666, 670, 710, 738, 774, 791, 818, 823, 830, 854, 879, 891, 909, 912, 921, 972, 1018, 1085, 1097, 1114, 1140, 1144, 1151, 1165, 1186, 1212, 1225, 1257, 1274, 1300, 1315, 1322, 1338, 1370, 1390, 1399, 1401, 1430, 1450, 1496, 1505, 1518, 1522, 1550, 3061, 3063, 3136, 3138, 3149, 3175, 3231, 3236, 3261, 3280, 3301
Zero-point energy: 557.7 kJ/mol
Entropy at 298.15 K (vibrations below 60 cm^-1 counted as 60): 581.9 J/(mol K)
Rotational constants (GHz): 0.417, 0.182, 0.155

**C[Si](C)(C)/C=C/C=C/c1ccc(Cl)cc1, C13H17ClSi**

Harmonic vibrations (cm^-1): 16, 29, 42, 46, 106, 118, 142, 153, 160, 173, 177, 199, 199, 222, 233, 259, 315, 322, 370, 374, 414, 445, 513, 522, 624, 643, 676, 690, 701, 704, 715, 741, 751, 789, 804, 835, 843, 856, 862, 865, 891, 892, 959, 973, 980, 1030, 1032, 1119, 1123, 1143, 1197, 1209, 1241, 1286, 1287, 1294, 1299, 1321, 1324, 1330, 1356, 1435, 1458, 1460, 1462, 1471, 1471, 1479, 1530, 1607, 1624, 1643, 1677, 3027, 3027, 3028, 3092, 3108, 3110, 3111, 3112, 3114, 3115, 3127, 3140, 3156, 3180, 3195, 3213, 3214
Zero-point energy: 677.8 kJ/mol
Entropy at 298.15 K (vibrations below 60 cm^-1 counted as 60): 570.0 J/(mol K)
Rotational constants (GHz): 1.878, 0.112, 0.109

**C[Si](C)(C)/C=C\C=C\c1ccc(Cl)cc1, C13H17ClSi**

Harmonic vibrations (cm^-1): 17, 30, 37, 57, 108, 130, 136, 150, 156, 165, 170, 197, 215, 221, 230, 265, 299, 338, 380, 410, 430, 484, 518, 562, 624, 645, 677, 689, 699, 702, 706, 708, 734, 782, 784, 833, 834, 857, 863, 864, 879, 885, 960, 975, 980, 1024, 1032, 1087, 1121, 1124, 1198, 1215, 1247, 1287, 1289, 1290, 1297, 1318, 1330, 1345, 1402, 1437, 1456, 1460, 1460, 1469, 1470, 1477, 1530, 1598, 1616, 1642, 1676, 3027, 3027, 3027, 3108, 3108, 3109, 3110, 3112, 3114, 3115, 3131, 3141, 3170, 3180, 3191, 3212, 3213
Zero-point energy: 678.1 kJ/mol
Entropy at 298.15 K (vibrations below 60 cm^-1 counted as 60): 568.1 J/(mol K)
Rotational constants (GHz): 1.225, 0.151, 0.140

**Fc1nnsn1, CFN3S**

Harmonic vibrations (cm^-1): 293, 456, 556, 599, 679, 742, 842, 890, 1047, 1225, 1382, 1552
Zero-point energy: 61.4 kJ/mol
Entropy at 298.15 K (vibrations below 60 cm^-1 counted as 60): 294.7 J/(mol K)
Rotational constants (GHz): 8.141, 2.865, 2.119